## Geometry, calculated (isolated molecules, Å, at the energy minimum)

36
C14H20BrN
H 0.490 0.214 3.032
H -1.388 -0.102 -0.893
H -0.831 2.747 0.332
H 1.698 1.972 -0.151
C -1.345 -0.994 -1.494
C -0.829 -2.747 -2.767
H 0.188 -0.582 0.523
H 2.505 2.301 2.148
Br 0.114 -4.069 -3.695
H 3.011 0.201 1.309
H 0.361 1.357 -1.087
H 1.753 2.468 3.711
H 2.146 -1.252 1.765
C 2.016 -0.189 1.550
C 1.788 -0.786 -0.840
H -4.227 -0.583 -2.595
C 1.171 -1.482 -1.807
C -2.196 -2.651 -2.721
C 1.605 2.048 2.714
N -2.498 -1.574 -1.936
C -3.830 -1.064 -1.702
C -0.258 -1.703 -1.983
C 0.394 2.740 2.085
H 0.689 3.750 1.793
C -0.218 2.027 0.877
C 1.515 0.524 2.805
H -2.959 -3.260 -3.171
H -0.906 1.250 1.225
C 0.783 1.375 -0.080
H -3.790 -0.337 -0.896
H -0.385 2.858 2.842
H -4.494 -1.875 -1.408
H 2.127 0.186 3.643
H 1.791 -1.965 -2.553
C 1.134 -0.073 0.306
H 2.872 -0.730 -0.884
SMILES: Cn1cc(Br)c(/C=C\C2CCCCCC2)c1

37
C12H16N6O3
N -3.228 3.291 -2.671
C 1.084 -2.804 -0.987
O -4.136 2.561 -3.386
H 0.889 4.419 0.049
C 0.227 2.274 1.459
H 0.675 -5.357 -1.820
C 1.787 -2.489 1.111
H 0.691 -0.107 -1.150
C -0.149 3.744 1.558
H 2.447 -5.274 -1.854
C -0.778 1.383 0.742
C 2.105 -1.860 2.342
H 1.616 -6.077 -0.510
C 0.873 -0.386 -0.113
N 1.504 -4.007 -0.472
H 2.320 -4.642 1.388
O -0.030 4.450 0.322
O -0.949 1.766 -0.633
C 1.569 -5.249 -1.211
H 1.715 0.212 0.240
H 0.343 1.885 2.475
H -1.190 3.856 1.855
N -4.161 1.272 -2.884
N 2.343 -1.293 3.325
C 1.939 -3.827 0.799
C 1.241 -1.830 -0.033
H -1.478 3.660 -0.849
C -0.374 -0.082 0.724
H 1.207 2.191 0.982
H -1.752 1.478 1.226
H -0.209 -0.402 1.755
H -1.209 -0.664 0.331
N -3.364 1.201 -1.917
H 0.702 -2.738 -1.991
H 0.469 4.230 2.316
C -2.791 2.451 -1.780
N -1.948 2.764 -0.739
SMILES: Cn1cc(C#N)c(CC[C@@H](CCO)ONc2nnon2)c1

35
C14H15N5S
N -1.679 1.619 1.290
C 3.470 1.072 -0.781
H 1.506 -2.858 1.086
N 4.124 2.151 -1.157
N -1.822 2.019 -0.800
C -0.541 1.164 0.702
H 0.919 -4.462 -0.697
H -0.882 -0.589 2.704
H -1.327 -4.394 -1.735
H -2.979 -2.714 -0.974
H 1.712 3.043 1.258
H -2.624 1.698 -2.701
C 2.383 2.570 0.560
H 0.757 -1.251 2.755
C 0.526 0.464 1.494
C -0.013 -0.844 2.099
H -3.378 2.976 -1.724
C -0.390 -1.856 1.052
H -1.794 3.255 -2.479
C 0.528 -2.815 0.622
C -1.992 -2.740 -0.535
H -2.382 -1.101 0.796
N 1.720 0.185 0.724
C -1.657 -1.832 0.463
C 2.455 1.245 0.205
H 3.731 0.119 -1.224
S 3.550 3.444 -0.323
H 0.049 1.243 -1.464
C 0.197 -3.723 -0.380
C -1.064 -3.686 -0.962
H 0.813 1.109 2.328
H 1.601 -0.581 0.075
C -2.438 2.516 -2.010
N -2.454 2.136 0.375
C -0.623 1.418 -0.644
SMILES: Cn1cc([C@@H](Cc2ccccc2)Nc2cnsc2)nn1

31
C12H14ClN3O
H -1.930 -1.474 2.298
C 0.346 -2.891 1.482
H 1.260 -3.013 0.900
Cl 0.009 0.209 2.583
H 0.576 -2.302 2.366
H 1.295 3.813 -3.236
C 0.870 2.695 0.538
N 0.856 2.489 -1.712
C 1.063 3.372 1.820
C 0.980 2.780 -3.126
C -0.297 -0.913 0.066
N -0.243 -0.854 -1.282
H 1.715 2.120 -3.580
C -1.046 -3.237 -0.528
O 1.434 4.527 1.899
C -2.052 -2.103 1.421
H 0.856 2.784 2.724
C 0.450 1.278 -1.199
H -1.836 -2.867 -1.178
C -0.755 -2.265 0.617
H -0.166 -3.409 -1.143
N 0.129 0.235 -1.935
H -1.363 -4.186 -0.094
C 0.048 0.201 0.854
C 0.444 1.364 0.211
H 0.023 2.632 -3.620
H -2.389 -3.085 1.754
H 1.434 4.334 -0.833
C 1.102 3.322 -0.673
H 0.022 -3.879 1.811
H -2.835 -1.675 0.793
SMILES: Cn1cc(C=O)c2c(Cl)c(C(C)(C)C)nnc21

33
C11H18N2OS
H -0.253 -1.069 -3.156
H 0.257 -2.336 1.385
C 1.582 -2.164 -3.023
H 1.382 -0.231 2.101
H 2.237 -2.184 -0.161
H -1.371 -2.142 -1.209
N -1.486 2.881 1.463
S 2.508 -0.881 -2.154
C -1.443 1.653 2.017
H 0.016 -3.192 -0.976
H -3.336 3.459 2.156
C -0.118 -1.369 1.032
H -0.064 -0.564 3.020
N -0.359 3.164 0.771
C -0.285 -2.195 -1.319
H -2.936 4.053 0.532
H -0.431 -2.808 -3.375
H 0.037 -0.158 -0.736
C 0.383 2.077 0.911
H 1.941 -3.143 -2.699
H 2.334 -0.441 0.132
C 0.356 -1.151 -0.405
H -2.171 4.783 1.956
C -0.231 1.076 1.685
H -2.263 1.279 2.607
H -1.209 -1.439 1.028
C 0.294 -0.281 2.029
O 1.611 1.976 0.357
H 1.772 2.787 -0.135
C 1.878 -1.205 -0.494
C 0.084 -2.042 -2.791
C -2.544 3.855 1.528
H 1.829 -2.049 -4.078
SMILES: Cn1cc(CC[C@@H]2CCCSC2)c(O)n1